Calculated positions (Å), relaxed molecules. Atoms in the order of the SMILES, hydrogens last

N[C@@](O)(F)Cc1cccs1:

Bonds of each atom but hydrogen, with their lengths:
N1: C2 1.412, H11 1.009, H12 1.011
C2: N1 1.412, O3 1.374, F4 1.412, C5 1.527
O3: C2 1.374, H13 0.962
F4: C2 1.412
C5: C2 1.527, C6 1.495, H14 1.091, H15 1.089
C6: C5 1.495, C7 1.367, S10 1.723
C7: C6 1.367, C8 1.420, H16 1.081
C8: C7 1.420, C9 1.365, H17 1.080
C9: C8 1.365, S10 1.712, H18 1.076
S10: C6 1.723, C9 1.712

Aromatic bonds: C6:C7, C6:S10, C7:C8, C8:C9, C9:S10

| atom | x (Å) | y (Å) | z (Å) |
| --- | --- | --- | --- |
| N1 | -1.744 | 2.010 | -1.520 |
| C2 | -0.998 | 1.317 | -0.542 |
| O3 | -0.139 | 2.224 | 0.029 |
| F4 | -1.838 | 0.827 | 0.482 |
| C5 | -0.303 | 0.094 | -1.135 |
| C6 | 0.534 | -0.644 | -0.140 |
| C7 | 0.150 | -1.631 | 0.724 |
| C8 | 1.201 | -2.072 | 1.571 |
| C9 | 2.370 | -1.406 | 1.342 |
| S10 | 2.196 | -0.251 | 0.091 |
| H11 | -2.514 | 1.442 | -1.841 |
| H12 | -2.107 | 2.866 | -1.122 |
| H13 | 0.412 | 1.756 | 0.664 |
| H14 | -1.073 | -0.573 | -1.526 |
| H15 | 0.295 | 0.443 | -1.975 |
| H16 | -0.859 | -2.017 | 0.753 |
| H17 | 1.095 | -2.846 | 2.316 |
| H18 | 3.320 | -1.537 | 1.831 |

O=CN(Cc1ccc(F)cc1)CC1CC1:

Bonds of each atom but hydrogen, with their lengths:
O1: C2 1.216
C2: O1 1.216, N3 1.357, H16 1.099
N3: C2 1.357, C4 1.452, C12 1.450
C4: N3 1.452, C5 1.509, H17 1.089, H18 1.090
C5: C4 1.509, C6 1.390, C11 1.396
C6: C5 1.390, C7 1.393, H19 1.082
C7: C6 1.393, C8 1.381, H20 1.080
C8: C7 1.381, F9 1.343, C10 1.384
F9: C8 1.343
C10: C8 1.384, C11 1.388, H21 1.080
C11: C5 1.396, C10 1.388, H22 1.083
C12: N3 1.450, C13 1.504, H23 1.091, H24 1.096
C13: C12 1.504, C14 1.501, C15 1.504, H25 1.083
C14: C13 1.501, C15 1.502, H26 1.077, H27 1.080
C15: C13 1.504, C14 1.502, H28 1.081, H29 1.079

Double bond: O1=C2
Aromatic bonds: C5:C6, C5:C11, C6:C7, C7:C8, C8:C10, C10:C11

| atom | x (Å) | y (Å) | z (Å) |
| --- | --- | --- | --- |
| O1 | 2.272 | -2.174 | 1.918 |
| C2 | 2.404 | -1.264 | 1.122 |
| N3 | 1.450 | -0.827 | 0.261 |
| C4 | 0.140 | -1.454 | 0.269 |
| C5 | -0.908 | -0.598 | 0.936 |
| C6 | -2.103 | -0.298 | 0.292 |
| C7 | -3.079 | 0.479 | 0.912 |
| C8 | -2.829 | 0.948 | 2.187 |
| F9 | -3.760 | 1.701 | 2.796 |
| C10 | -1.652 | 0.670 | 2.859 |
| C11 | -0.693 | -0.109 | 2.226 |
| C12 | 1.663 | 0.355 | -0.551 |
| C13 | 1.540 | 0.099 | -2.028 |
| C14 | 1.318 | 1.277 | -2.932 |
| C15 | 0.212 | 0.286 | -2.708 |
| H16 | 3.342 | -0.699 | 1.024 |
| H17 | -0.157 | -1.670 | -0.756 |
| H18 | 0.258 | -2.396 | 0.804 |
| H19 | -2.282 | -0.677 | -0.706 |
| H20 | -4.012 | 0.719 | 0.424 |
| H21 | -1.503 | 1.051 | 3.859 |
| H22 | 0.229 | -0.350 | 2.740 |
| H23 | 2.660 | 0.732 | -0.318 |
| H24 | 0.946 | 1.131 | -0.261 |
| H25 | 2.174 | -0.692 | -2.408 |
| H26 | 1.813 | 1.280 | -3.889 |
| H27 | 1.221 | 2.247 | -2.466 |
| H28 | -0.617 | 0.604 | -2.091 |
| H29 | -0.047 | -0.379 | -3.517 |

O=CCC(=O)C[C@@H](O)OC(F)(F)F:

Bonds of each atom but hydrogen, with their lengths:
O1: C2 1.206
C2: O1 1.206, C3 1.508, H14 1.103
C3: C2 1.508, C4 1.509, H15 1.095, H16 1.090
C4: C3 1.509, O5 1.214, C6 1.513
O5: C4 1.214
C6: C4 1.513, C7 1.519, H17 1.088, H18 1.090
C7: C6 1.519, O8 1.371, O9 1.454, H19 1.087
O8: C7 1.371, H20 0.969
O9: C7 1.454, C10 1.342
C10: O9 1.342, F11 1.340, F12 1.329, F13 1.325
F11: C10 1.340
F12: C10 1.329
F13: C10 1.325

Double bonds: O1=C2, C4=O5

C7 [C@@H]: H19, O8, O9 clockwise seen from C6

| atom | x (Å) | y (Å) | z (Å) |
| --- | --- | --- | --- |
| O1 | -0.541 | 2.202 | -2.622 |
| C2 | -1.573 | 1.682 | -2.278 |
| C3 | -1.787 | 1.050 | -0.926 |
| C4 | -0.570 | 1.133 | -0.037 |
| O5 | -0.623 | 1.703 | 1.033 |
| C6 | 0.705 | 0.468 | -0.508 |
| C7 | 1.320 | -0.376 | 0.595 |
| O8 | 1.673 | 0.335 | 1.713 |
| O9 | 0.295 | -1.367 | 0.879 |
| C10 | 0.687 | -2.487 | 1.505 |
| F11 | 1.668 | -3.118 | 0.845 |
| F12 | 1.127 | -2.277 | 2.741 |
| F13 | -0.355 | -3.303 | 1.569 |
| H14 | -2.444 | 1.651 | -2.954 |
| H15 | -2.049 | -0.002 | -1.081 |
| H16 | -2.633 | 1.531 | -0.435 |
| H17 | 0.523 | -0.147 | -1.387 |
| H18 | 1.406 | 1.255 | -0.786 |
| H19 | 2.206 | -0.899 | 0.244 |
| H20 | 0.961 | 0.969 | 1.888 |

O=C[C@@H](CC1CC1)Oc1ccccc1:

Bonds of each atom but hydrogen, with their lengths:
O1: C2 1.205
C2: O1 1.205, C3 1.519, H15 1.104
C3: C2 1.519, C4 1.524, O8 1.417, H16 1.093
C4: C3 1.524, C5 1.506, H17 1.092, H18 1.091
C5: C4 1.506, C6 1.500, C7 1.507, H19 1.081
C6: C5 1.500, C7 1.506, H20 1.079, H21 1.080
C7: C5 1.507, C6 1.506, H22 1.079, H23 1.080
O8: C3 1.417, C9 1.367
C9: O8 1.367, C10 1.391, C14 1.396
C10: C9 1.391, C11 1.397, H24 1.079
C11: C10 1.397, C12 1.384, H25 1.080
C12: C11 1.384, C13 1.395, H26 1.081
C13: C12 1.395, C14 1.385, H27 1.080
C14: C9 1.396, C13 1.385, H28 1.081

Double bond: O1=C2
Aromatic bonds: C9:C10, C9:C14, C10:C11, C11:C12, C12:C13, C13:C14

C3 [C@@H]: H16, C4, O8 clockwise seen from C2

| atom | x (Å) | y (Å) | z (Å) |
| --- | --- | --- | --- |
| O1 | 2.511 | -1.099 | -0.773 |
| C2 | 1.585 | -0.576 | -0.206 |
| C3 | 0.149 | -0.728 | -0.676 |
| C4 | -0.400 | -2.083 | -0.247 |
| C5 | -0.380 | -2.287 | 1.245 |
| C6 | -0.390 | -3.688 | 1.782 |
| C7 | 0.856 | -2.850 | 1.897 |
| O8 | -0.677 | 0.263 | -0.091 |
| C9 | -0.505 | 1.553 | -0.510 |
| C10 | 0.442 | 1.958 | -1.445 |
| C11 | 0.520 | 3.308 | -1.794 |
| C12 | -0.332 | 4.241 | -1.228 |
| C13 | -1.278 | 3.822 | -0.293 |
| C14 | -1.366 | 2.488 | 0.067 |
| H15 | 1.725 | 0.027 | 0.708 |
| H16 | 0.129 | -0.654 | -1.766 |
| H17 | 0.205 | -2.852 | -0.732 |
| H18 | -1.417 | -2.170 | -0.631 |
| H19 | -0.929 | -1.551 | 1.815 |
| H20 | -0.954 | -3.886 | 2.680 |
| H21 | -0.381 | -4.493 | 1.062 |
| H22 | 1.129 | -2.481 | 2.873 |
| H23 | 1.688 | -3.102 | 1.256 |
| H24 | 1.120 | 1.258 | -1.908 |
| H25 | 1.260 | 3.617 | -2.518 |
| H26 | -0.265 | 5.283 | -1.507 |
| H27 | -1.952 | 4.538 | 0.154 |
| H28 | -2.095 | 2.145 | 0.787 |

N#CCC(=S)CF:

Bonds of each atom but hydrogen, with their lengths:
N1: C2 1.155
C2: N1 1.155, C3 1.463
C3: C2 1.463, C4 1.514, H8 1.086, H9 1.091
C4: C3 1.514, S5 1.612, C6 1.504
S5: C4 1.612
C6: C4 1.504, F7 1.384, H10 1.093, H11 1.086
F7: C6 1.384

Double bond: C4=S5
Triple bond: N1#C2

| atom | x (Å) | y (Å) | z (Å) |
| --- | --- | --- | --- |
| N1 | -2.003 | 0.652 | -1.732 |
| C2 | -1.230 | -0.069 | -1.267 |
| C3 | -0.261 | -0.958 | -0.625 |
| C4 | 0.153 | -0.413 | 0.726 |
| S5 | -0.053 | -1.230 | 2.100 |
| C6 | 0.728 | 0.977 | 0.714 |
| F7 | 1.444 | 1.187 | -0.452 |
| H8 | -0.693 | -1.947 | -0.502 |
| H9 | 0.618 | -1.026 | -1.268 |
| H10 | -0.089 | 1.702 | 0.740 |
| H11 | 1.385 | 1.127 | 1.565 |

C=C[C@@H](OC(=O)Cc1ccco1)C1CCC1:

Bonds of each atom but hydrogen, with their lengths:
C1: C2 1.331, H17 1.080, H18 1.080
C2: C1 1.331, C3 1.496, H19 1.084
C3: C2 1.496, O4 1.437, C13 1.520, H20 1.091
O4: C3 1.437, C5 1.339
C5: O4 1.339, O6 1.202, C7 1.517
O6: C5 1.202
C7: C5 1.517, C8 1.488, H21 1.086, H22 1.090
C8: C7 1.488, C9 1.356, O12 1.361
C9: C8 1.356, C10 1.432, H23 1.076
C10: C9 1.432, C11 1.354, H24 1.075
C11: C10 1.354, O12 1.360, H25 1.074
O12: C8 1.361, C11 1.360
C13: C3 1.520, C14 1.545, C16 1.545, H26 1.093
C14: C13 1.545, C15 1.544, H27 1.088, H28 1.090
C15: C14 1.544, C16 1.546, H29 1.089, H30 1.089
C16: C13 1.545, C15 1.546, H31 1.089, H32 1.087

Double bonds: C1=C2, C5=O6
Aromatic bonds: C8:C9, C8:O12, C9:C10, C10:C11, C11:O12

C3 [C@@H]: H20, O4, C13 clockwise seen from C2

| atom | x (Å) | y (Å) | z (Å) |
| --- | --- | --- | --- |
| C1 | -3.285 | -0.193 | 1.119 |
| C2 | -2.682 | -1.281 | 0.645 |
| C3 | -1.498 | -1.290 | -0.269 |
| O4 | -1.175 | 0.066 | -0.620 |
| C5 | -0.855 | 0.320 | -1.895 |
| O6 | -0.922 | -0.467 | -2.801 |
| C7 | -0.374 | 1.752 | -2.036 |
| C8 | 0.671 | 2.090 | -1.032 |
| C9 | 2.018 | 1.935 | -1.020 |
| C10 | 2.463 | 2.367 | 0.271 |
| C11 | 1.349 | 2.753 | 0.937 |
| O12 | 0.245 | 2.593 | 0.159 |
| C13 | -0.289 | -1.914 | 0.409 |
| C14 | 1.081 | -1.902 | -0.305 |
| C15 | 1.739 | -1.652 | 1.069 |
| C16 | 0.367 | -1.166 | 1.591 |
| H17 | -2.953 | 0.797 | 0.843 |
| H18 | -4.125 | -0.278 | 1.792 |
| H19 | -3.027 | -2.265 | 0.941 |
| H20 | -1.729 | -1.834 | -1.186 |
| H21 | 0.013 | 1.867 | -3.044 |
| H22 | -1.229 | 2.416 | -1.911 |
| H23 | 2.619 | 1.556 | -1.828 |
| H24 | 3.470 | 2.392 | 0.646 |
| H25 | 1.176 | 3.157 | 1.917 |
| H26 | -0.551 | -2.934 | 0.701 |
| H27 | 1.367 | -2.790 | -0.865 |
| H28 | 1.184 | -1.027 | -0.947 |
| H29 | 2.040 | -2.584 | 1.544 |
| H30 | 2.566 | -0.945 | 1.107 |
| H31 | 0.258 | -0.089 | 1.468 |
| H32 | 0.069 | -1.447 | 2.598 |